# Computed isomers (gas phase, 298.15 K)

## C9H10 (±1.7 kJ/mol)

isomer: enthalpy above the lowest of these (kJ/mol)
C/C=C/c1ccccc1: 0
c1ccc(C2CC2)cc1: 41
C=CC1=C[C@H](C#CC)C1: 301
C=C(C)C#CCC#CC: 326
C#CCC1=C[C@H]1CC=C: 437

## C4H5N3O2S (±0.8 kJ/mol)

OCO/N=C\c1ncns1: 0
OCO/N=C/c1ncns1: 7

## C8H14O2 (±0.8 kJ/mol)

COC/C=C(/C)CC(C)=O: 0
COC/C=C(\C)CC(C)=O: 6

## C10H11NO4S (±3 kJ/mol)

Nc1cc(C=O)c(O)cc1CC(=O)OCS: 0
COc1nsc2c1[C@](C(C)=O)(C(=O)O)CC2: 42
NS(=O)(=O)c1ccc(C=O)c2c1CCCO2: 92

## C7H11NO3 (±2 kJ/mol)

CC[C@H]1C[C@@H](C(N)=O)C(=O)O1: 0
CC(=O)C[C@H]1C(=O)N[C@@H]1CO: 138
CON1C[C@H](C(C)=O)CC1=O: 269
CC(C)CC(=O)O/N=C/C=O: 279
CO[C@H]1C=CCC[C@@H]1[N+](=O)[O-]: 443

## C9H18F3N5O (±1.2 kJ/mol)

NN[C@]1(OC(F)(F)F)CNC[C@@H]2CCNC[C@@]21N: 0
NN[C@]1(OC(F)(F)F)CNC[C@@H]2CCNC[C@]21N: 15
NN[C@]1(OC(F)(F)F)CNC[C@H]2CCNC[C@@]21N: 17
NN[C@]1(OC(F)(F)F)CNC[C@H]2CCNC[C@]21N: 43